Conformers (computed, gas phase, atoms numbered as in the SMILES, hydrogens last, ±0.4 kJ/mol):

CC(C)(C)COC(=O)NC[N+](=O)[O-]:

conformer,shape,energy above the lowest (kJ/mol)
1,C1-C2-C5-O6 -60°; C2-C5-O6-C7 -104°; C5-O6-C7-O8 -4°; O6-C7-N9-C10 -166°; C7-N9-C10-N11 75°,0.0
2,C1-C2-C5-O6 60°; C2-C5-O6-C7 177°; C5-O6-C7-O8 1°; O6-C7-N9-C10 166°; C7-N9-C10-N11 -76°,1.9
3,C1-C2-C5-O6 -61°; C2-C5-O6-C7 -105°; C5-O6-C7-O8 -1°; O6-C7-N9-C10 167°; C7-N9-C10-N11 -77°,2.2
4,C1-C2-C5-O6 63°; C2-C5-O6-C7 -105°; C5-O6-C7-O8 -2°; O6-C7-N9-C10 -13°; C7-N9-C10-N11 -67°,3.8
5,C1-C2-C5-O6 180°; C2-C5-O6-C7 106°; C5-O6-C7-O8 1°; O6-C7-N9-C10 -14°; C7-N9-C10-N11 -69°,7.6

CC(C)CNC(=O)OCC=O:

conformer,shape,energy above the lowest (kJ/mol)
1,C1-C2-C4-N5 -175°; C2-C4-N5-C6 -97°; C4-N5-C6-O7 -9°; N5-C6-O8-C9 -171°; C6-O8-C9-C10 75°,0.0
2,C1-C2-C4-N5 -176°; C2-C4-N5-C6 75°; C4-N5-C6-O7 12°; N5-C6-O8-C9 171°; C6-O8-C9-C10 -73°,0.6
3,C1-C2-C4-N5 63°; C2-C4-N5-C6 -96°; C4-N5-C6-O7 -8°; N5-C6-O8-C9 -171°; C6-O8-C9-C10 74°,0.9
4,C1-C2-C4-N5 175°; C2-C4-N5-C6 -81°; C4-N5-C6-O7 -6°; N5-C6-O8-C9 -178°; C6-O8-C9-C10 -68°,1.7
5,C1-C2-C4-N5 -176°; C2-C4-N5-C6 -103°; C4-N5-C6-O7 1°; N5-C6-O8-C9 173°; C6-O8-C9-C10 -76°,3.1

CC(C)CNC(=O)OCCl:

conformer,shape,energy above the lowest (kJ/mol)
1,C1-C2-C4-N5 176°; C2-C4-N5-C6 -78°; C4-N5-C6-O7 -5°; N5-C6-O8-C9 -170°; C6-O8-C9-Cl10 86°,0.0
2,C1-C2-C4-N5 175°; C2-C4-N5-C6 -86°; C4-N5-C6-O7 -3°; N5-C6-O8-C9 171°; C6-O8-C9-Cl10 -86°,0.8
3,C1-C2-C4-N5 -63°; C2-C4-N5-C6 -102°; C4-N5-C6-O7 -1°; N5-C6-O8-C9 171°; C6-O8-C9-Cl10 -86°,1.8
4,C1-C2-C4-N5 -61°; C2-C4-N5-C6 -74°; C4-N5-C6-O7 169°; N5-C6-O8-C9 172°; C6-O8-C9-Cl10 -87°,6.0
5,C1-C2-C4-N5 175°; C2-C4-N5-C6 -81°; C4-N5-C6-O7 -6°; N5-C6-O8-C9 179°; C6-O8-C9-Cl10 179°,9.5

CC(C)CNC(=O)OCF:

conformer,shape,energy above the lowest (kJ/mol)
1,C1-C2-C4-N5 -62°; C2-C4-N5-C6 -82°; C4-N5-C6-O7 -4°; N5-C6-O8-C9 -173°; C6-O8-C9-F10 87°,0.0
2,C1-C2-C4-N5 -61°; C2-C4-N5-C6 -99°; C4-N5-C6-O7 -3°; N5-C6-O8-C9 -172°; C6-O8-C9-F10 85°,1.1
3,C1-C2-C4-N5 -62°; C2-C4-N5-C6 101°; C4-N5-C6-O7 1°; N5-C6-O8-C9 -172°; C6-O8-C9-F10 85°,1.6
4,C1-C2-C4-N5 -61°; C2-C4-N5-C6 -77°; C4-N5-C6-O7 171°; N5-C6-O8-C9 175°; C6-O8-C9-F10 -88°,6.6
5,C1-C2-C4-N5 -175°; C2-C4-N5-C6 -95°; C4-N5-C6-O7 170°; N5-C6-O8-C9 173°; C6-O8-C9-F10 -86°,7.5

CC(C)CNC(=O)OCO:

conformer,shape,energy above the lowest (kJ/mol)
1,C1-C2-C4-N5 176°; C2-C4-N5-C6 -80°; C4-N5-C6-O7 -7°; N5-C6-O8-C9 178°; C6-O8-C9-O10 68°; hydrogen bond O10-H···O7 2.17 Å,0.0
2,C1-C2-C4-N5 61°; C2-C4-N5-C6 -103°; C4-N5-C6-O7 -1°; N5-C6-O8-C9 -178°; C6-O8-C9-O10 -68°; hydrogen bond O10-H···O7 2.17 Å,0.5
3,C1-C2-C4-N5 63°; C2-C4-N5-C6 99°; C4-N5-C6-O7 4°; N5-C6-O8-C9 -178°; C6-O8-C9-O10 -68°; hydrogen bond O10-H···O7 2.17 Å,1.0
4,C1-C2-C4-N5 -66°; C2-C4-N5-C6 -175°; C4-N5-C6-O7 1°; N5-C6-O8-C9 -178°; C6-O8-C9-O10 -68°; hydrogen bond O10-H···O7 2.16 Å,5.8
5,C1-C2-C4-N5 -62°; C2-C4-N5-C6 98°; C4-N5-C6-O7 -174°; N5-C6-O8-C9 178°; C6-O8-C9-O10 67°; hydrogen bond O10-H···O7 2.15 Å,5.9

CC(C)CNC(=O)OCS(C)(=O)=O:

conformer,shape,energy above the lowest (kJ/mol)
1,C1-C2-C4-N5 -62°; C2-C4-N5-C6 -102°; C4-N5-C6-O7 -3°; N5-C6-O8-C9 178°; C6-O8-C9-S10 -97°,0.0
2,C1-C2-C4-N5 -177°; C2-C4-N5-C6 72°; C4-N5-C6-O7 -168°; N5-C6-O8-C9 -174°; C6-O8-C9-S10 77°,0.7
3,C1-C2-C4-N5 60°; C2-C4-N5-C6 -98°; C4-N5-C6-O7 171°; N5-C6-O8-C9 -179°; C6-O8-C9-S10 -97°,3.1
4,C1-C2-C4-N5 -60°; C2-C4-N5-C6 -80°; C4-N5-C6-O7 176°; N5-C6-O8-C9 -177°; C6-O8-C9-S10 95°,3.8